## Calculated bond dissociation enthalpy by substituent (isolated molecules, 298.15 K, from a machine-learned potential, ±0.6 kcal/mol)

| substituent | molecule | product | bond dissociation enthalpy (kcal/mol) |
| --- | --- | --- | --- |
| vinyl | C=Cc1ccc2cccc(F)c2c1 | C=Cc1[c]cc2cccc(F)c2c1 + [H] | 112.2 |
| ethyl | CCc1ccc2cccc(F)c2c1 | CCc1[c]cc2cccc(F)c2c1 + [H] | 112.6 |
| methylthio | CSc1ccc2cccc(F)c2c1 | CSc1[c]cc2cccc(F)c2c1 + [H] | 113.4 |
| ethynyl | C#Cc1ccc2cccc(F)c2c1 | C#Cc1[c]cc2cccc(F)c2c1 + [H] | 114.2 |
| methylsulfonyl | CS(=O)(=O)c1ccc2cccc(F)c2c1 | CS(=O)(=O)c1[c]cc2cccc(F)c2c1 + [H] | 114.6 |